A relaxed molecule, calculated positions (bohr). Atoms in the order of the SMILES, hydrogens last

24
C7H16Si
C 2.062 -5.374 -1.565
C -0.144 -3.576 -2.051
C -1.691 -3.173 0.286
C -1.937 -1.000 1.565
Si -0.469 2.128 0.823
C -1.670 3.418 -2.240
C 3.058 1.886 0.709
C -1.388 4.317 3.436
H 3.365 -4.564 -0.193
H 1.390 -7.169 -0.812
H 3.102 -5.761 -3.299
H -1.350 -4.368 -3.528
H 0.562 -1.776 -2.761
H -2.644 -4.858 0.982
H -3.118 -1.078 3.247
H -0.891 5.296 -2.591
H -1.160 2.217 -3.835
H -3.724 3.579 -2.209
H 3.701 0.668 -0.824
H 3.797 1.117 2.473
H 3.900 3.748 0.429
H -3.437 4.516 3.543
H -0.587 6.196 3.160
H -0.730 3.612 5.257

SMILES: CC/C=C\[Si](C)(C)C